Calculated proton affinities (isolated molecules, 298.15 K, machine-learned potential, ±0.4 kcal/mol):

**Nc1cocc1N**

| ion formed | atom | proton affinity (kcal/mol) |
| --- | --- | --- |
| Nc1cocc1[NH3+] | N | 212.9 |

**O=C1OC(F)CC1O**

| ion formed | atom | proton affinity (kcal/mol) |
| --- | --- | --- |
| OC1CC(F)OC1=[OH+] | O | 189.5 |
| O=C1OC(F)CC1[OH2+] | O | 174.7 |